Conformers, computed (gas phase, atoms numbered as in the SMILES, hydrogens last, from a machine-learned potential, ±0.004 eV):

COC/N=C\c1ccncc1:

| conformer | shape | energy above the lowest (eV) |
| --- | --- | --- |
| 1 | C1-O2-C3-N4 68°; O2-C3-N4-C5 151°; N4-C5-C6-C7 35° | 0.000 |
| 2 | C1-O2-C3-N4 -68°; O2-C3-N4-C5 -91°; N4-C5-C6-C7 -143° | 0.017 |
| 3 | C1-O2-C3-N4 -65°; O2-C3-N4-C5 163°; N4-C5-C6-C7 -151° | 0.017 |
| 4 | C1-O2-C3-N4 -65°; O2-C3-N4-C5 159°; N4-C5-C6-C7 35° | 0.018 |
| 5 | C1-O2-C3-N4 -180°; O2-C3-N4-C5 155°; N4-C5-C6-C7 34° | 0.093 |

COc1ccc(/C=N/CBr)cc1:

| conformer | shape | energy above the lowest (eV) |
| --- | --- | --- |
| 1 | C1-O2-C3-C4 0°; C5-C6-C7-N8 -178°; C7-N8-C9-Br10 113° | 0.000 |
| 2 | C1-O2-C3-C4 -1°; C5-C6-C7-N8 2°; C7-N8-C9-Br10 110° | 0.003 |
| 3 | C1-O2-C3-C4 -179°; C5-C6-C7-N8 1°; C7-N8-C9-Br10 179° | 0.129 |
| 4 | C1-O2-C3-C4 0°; C5-C6-C7-N8 0°; C7-N8-C9-Br10 180° | 0.133 |

COc1ccc(/C=N\CBr)cc1:

| conformer | shape | energy above the lowest (eV) |
| --- | --- | --- |
| 1 | C1-O2-C3-C4 -1°; C5-C6-C7-N8 -36°; C7-N8-C9-Br10 101° | 0.000 |
| 2 | C1-O2-C3-C4 -1°; C5-C6-C7-N8 148°; C7-N8-C9-Br10 101° | 0.006 |
| 3 | C1-O2-C3-C4 1°; C5-C6-C7-N8 37°; C7-N8-C9-Br10 143° | 0.060 |
| 4 | C1-O2-C3-C4 -180°; C5-C6-C7-N8 36°; C7-N8-C9-Br10 142° | 0.061 |

COc1ccc(/C=N\CCC(C)=O)cc1:

| conformer | shape | energy above the lowest (eV) |
| --- | --- | --- |
| 1 | C1-O2-C3-C4 0°; C5-C6-C7-N8 35°; C7-N8-C9-C10 149°; N8-C9-C10-C11 177°; C9-C10-C11-C12 -179° | 0.000 |
| 2 | C1-O2-C3-C4 -179°; C5-C6-C7-N8 -47°; C7-N8-C9-C10 131°; N8-C9-C10-C11 -63°; C9-C10-C11-C12 115° | 0.005 |
| 3 | C1-O2-C3-C4 1°; C5-C6-C7-N8 -148°; C7-N8-C9-C10 148°; N8-C9-C10-C11 177°; C9-C10-C11-C12 -179° | 0.008 |
| 4 | C1-O2-C3-C4 -1°; C5-C6-C7-N8 34°; C7-N8-C9-C10 149°; N8-C9-C10-C11 -64°; C9-C10-C11-C12 117° | 0.013 |
| 5 | C1-O2-C3-C4 0°; C5-C6-C7-N8 -41°; C7-N8-C9-C10 110°; N8-C9-C10-C11 177°; C9-C10-C11-C12 -174° | 0.043 |

COc1ccc(/C=N\CCCO)cc1:

| conformer | shape | energy above the lowest (eV) |
| --- | --- | --- |
| 1 | C1-O2-C3-C4 0°; C5-C6-C7-N8 148°; C7-N8-C9-C10 -149°; N8-C9-C10-C11 -58°; C9-C10-C11-O12 72°; hydrogen bond O12-H···N8 1.98 Å | 0.000 |
| 2 | C1-O2-C3-C4 179°; C5-C6-C7-N8 -37°; C7-N8-C9-C10 -146°; N8-C9-C10-C11 -57°; C9-C10-C11-O12 72°; hydrogen bond O12-H···N8 1.99 Å | 0.001 |
| 3 | C1-O2-C3-C4 -1°; C5-C6-C7-N8 140°; C7-N8-C9-C10 114°; N8-C9-C10-C11 61°; C9-C10-C11-O12 -68°; hydrogen bond O12-H···N8 2.00 Å | 0.029 |
| 4 | C1-O2-C3-C4 -1°; C5-C6-C7-N8 152°; C7-N8-C9-C10 -155°; N8-C9-C10-C11 55°; C9-C10-C11-O12 -76°; hydrogen bond O12-H···N8 2.01 Å | 0.036 |

COc1ccc(/C=N\CCl)cc1:

| conformer | shape | energy above the lowest (eV) |
| --- | --- | --- |
| 1 | C1-O2-C3-C4 0°; C5-C6-C7-N8 -37°; C7-N8-C9-Cl10 100° | 0.000 |
| 2 | C1-O2-C3-C4 -180°; C5-C6-C7-N8 35°; C7-N8-C9-Cl10 -99° | 0.006 |
| 3 | C1-O2-C3-C4 -180°; C5-C6-C7-N8 147°; C7-N8-C9-Cl10 -148° | 0.039 |
| 4 | C1-O2-C3-C4 0°; C5-C6-C7-N8 148°; C7-N8-C9-Cl10 -148° | 0.040 |